Geometry (computed, gas phase, Å, at the energy minimum)

14
C6H5NOS
S 0.859 -2.101 -1.232
N -0.853 1.975 -0.059
C 0.218 -0.569 -0.705
H 1.109 -2.566 0.003
H -0.552 1.451 1.901
C 0.466 -0.921 1.821
C -0.449 1.121 0.872
H 0.273 -0.395 2.771
H -1.050 2.249 -2.089
C 0.088 -0.148 0.631
H -0.130 0.058 -2.736
C -0.205 0.326 -1.691
C -0.722 1.556 -1.325
O 0.949 -2.037 1.838

Structure: O=Cc1cnccc1S

23
C11H8N2O2
C 2.120 1.929 1.957
C -1.745 -2.059 -1.492
C -0.616 -0.107 -0.607
H -1.436 1.719 -1.367
H -1.863 -3.131 -1.531
H 2.809 2.451 2.606
C 1.148 1.602 -0.222
N -2.415 0.124 -2.216
C -0.775 -1.485 -0.690
H -0.195 -0.543 2.035
H -3.292 -1.604 -2.909
C 0.346 0.577 0.280
H 1.094 1.857 -1.272
H 1.378 0.644 3.510
C -2.534 -1.205 -2.249
C 2.033 2.273 0.613
H 2.658 3.058 0.212
C -1.492 0.638 -1.407
N 0.118 -2.395 0.039
O -0.412 -3.289 0.684
C 0.435 0.240 1.632
C 1.318 0.912 2.465
O 1.317 -2.207 -0.071

Structure: O=[N+]([O-])c1ccncc1-c1ccccc1